Enthalpies of isomers, calculated (gas phase, 298.15 K)

**C9H13ClN4 (±0.6 kcal/mol)**

isomer,relative enthalpy (kcal/mol)
C=C(NC)c1nc(Cl)nc(C(C)C)n1,0.0
CN(c1nccnn1)[C@H]1CC[C@H](Cl)C1,23.2
C#CC[C@H](C[C@@H](C)CCl)n1ncnn1,59.4

**C3H4F2N4O (±0.5 kcal/mol)**

isomer,relative enthalpy (kcal/mol)
FC(F)COc1nn[nH]n1,0.0
NNc1nnc(C(F)F)o1,3.6
CNC(F)(F)c1nnon1,23.5
NNc1nnoc1C(F)F,30.9

**C2H6BNO5 (±0.4 kcal/mol)**

isomer,relative enthalpy (kcal/mol)
O=C(O)[C@H](NO)B(O)O,0.0
O=[N+]([O-])OCCB(O)O,66.2

**C11H23NOSSi (±0.7 kcal/mol)**

isomer,relative enthalpy (kcal/mol)
C[C@H]1C[C@@H]2C[C@H]([Si](C)(C)C)S[C@]2(NO)C1,0.0
C[Si](C)(C)[C@H]1CC[C@H]2[C@@H]1CSC[C@@H]2NO,7.3

**C14H21FN2O (±0.3 kcal/mol)**

isomer,relative enthalpy (kcal/mol)
CCc1c(N)ncc2c1[C@H](F)[C@H]2[C@@](C)(CC)CO,0.0
CCc1c(N)ncc2c1[C@H](F)[C@H]2[C@](C)(CC)CO,0.1
CCc1c(N)ncc2c1[C@H](F)[C@@H]2[C@](C)(CC)CO,1.6
CCc1c(N)ncc2c1[C@H](F)[C@@H]2[C@@](C)(CC)CO,1.6

**C4H6F3NS (±0.19 kcal/mol)**

isomer,relative enthalpy (kcal/mol)
FC(F)(F)C/C=N/CS,0.0
FC(F)(F)C/C=N\CS,3.0